## Bonds broken and formed (computed, gas phase, 298.15 K, bond dissociation enthalpies in kJ/mol, from a machine-learned potential, ±2 kJ/mol)

N#CCC(=O)c1cccc(N)c1 + ClCl → N#CC(Cl)C(=O)c1cccc(N)c1 + Cl; broken C-H in N#CCC(=O)c1cccc(N)c1 378, Cl-Cl in ClCl 242; formed C-Cl in N#CC(Cl)C(=O)c1cccc(N)c1 276, H-Cl in Cl 431; ΔH 620 - 707 = -87 kJ/mol

OCCC(=S)Br + C → CC(=S)Br + CCO; broken C-C in OCCC(=S)Br 357, C-H in C 438; formed C-C in CC(=S)Br 359, C-H in CCO 426; ΔH 795 - 785 = 10 kJ/mol

COC(=O)CC(=O)CC(C)C + Br → CBr + CCCC(=O)CC(=O)OC; broken C-C in COC(=O)CC(=O)CC(C)C 371, Br-H in Br 365; formed C-Br in CBr 294, C-H in CCCC(=O)CC(=O)OC 414; ΔH 736 - 708 = 28 kJ/mol